**Computed bond dissociation enthalpies (isolated molecules, 298.15 K, machine-learned potential, ±3 kJ/mol)**

CC(=O)C1CCCCC2CSCC21Oc1ccoc1

bond	radicals formed	bond dissociation enthalpy (kJ/mol)
C-H	CC(=O)C1CCCCC2CSCC21Oc1c[c]oc1 + hydrogen atom, [H]	501
C-H	CC(=O)C1CCCCC2CSCC21Oc1[c]coc1 + hydrogen atom, [H]	497
C-H	CC(=O)C1CCCCC2CSCC21Oc1[c]occ1 + hydrogen atom, [H]	497
C-O	CC(=O)C1CCCCC2CSCC21[O] + [c]1ccoc1	428
C-H	CC(=O)C1CCC[CH]C2CSCC21Oc1ccoc1 + hydrogen atom, [H]	404
C-H	CC(=O)C1CC[CH]CC2CSCC21Oc1ccoc1 + hydrogen atom, [H]	404
C-H	CC(=O)C1C[CH]CCC2CSCC21Oc1ccoc1 + hydrogen atom, [H]	403
C-H	[CH2]C(=O)C1CCCCC2CSCC21Oc1ccoc1 + hydrogen atom, [H]	401
C-H	CC(=O)C1[CH]CCCC2CSCC21Oc1ccoc1 + hydrogen atom, [H]	399
C-H	CC(=O)C1CCCC[C]2CSCC21Oc1ccoc1 + hydrogen atom, [H]	394
C-H	CC(=O)C1CCCCC2[CH]SCC21Oc1ccoc1 + hydrogen atom, [H]	387
C-H	CC(=O)C1CCCCC2CS[CH]C21Oc1ccoc1 + hydrogen atom, [H]	375
C-H	CC(=O)[C]1CCCCC2CSCC12Oc1ccoc1 + hydrogen atom, [H]	374
C-C	methyl radical, [CH3] + O=[C]C1CCCCC2CSCC12Oc1ccoc1	347
C-C	acetyl radical, C[C]=O + [CH]1CCCCC2CSCC12Oc1ccoc1	318
C-O	CC(=O)C1CCCCC2CSC[C]21 + [O]c1ccoc1	231

CC(=O)C1CCCCC2CSN(CCc3ccccc3)C21

bond	radicals formed	bond dissociation enthalpy (kJ/mol)
C-H	CC(=O)C1CCCCC2CSN(CCc3cc[c]cc3)C21 + hydrogen atom, [H]	472
C-H	CC(=O)C1CCCCC2CSN(CCc3[c]cccc3)C21 + hydrogen atom, [H]	471
C-H	CC(=O)C1CCCCC2CSN(CCc3c[c]ccc3)C21 + hydrogen atom, [H]	470
C-C	[CH2]CN1SCC2CCCCC(C(C)=O)C21 + phenyl radical, [c]1ccccc1	442
C-H	CC(=O)C1CCC[CH]C2CSN(CCc3ccccc3)C21 + hydrogen atom, [H]	413
C-H	CC(=O)C1CC[CH]CC2CSN(CCc3ccccc3)C21 + hydrogen atom, [H]	411
C-H	CC(=O)C1C[CH]CCC2CSN(CCc3ccccc3)C21 + hydrogen atom, [H]	408
C-H	[CH2]C(=O)C1CCCCC2CSN(CCc3ccccc3)C21 + hydrogen atom, [H]	405
C-H	CC(=O)C1CCCCC2[CH]SN(CCc3ccccc3)C21 + hydrogen atom, [H]	400
C-H	CC(=O)C1[CH]CCCC2CSN(CCc3ccccc3)C21 + hydrogen atom, [H]	400
C-H	CC(=O)C1CCCC[C]2CSN(CCc3ccccc3)C21 + hydrogen atom, [H]	397
C-H	CC(=O)C1CCCCC2CSN(CCc3ccccc3)[C]21 + hydrogen atom, [H]	395
C-H	CC(=O)C1CCCCC2CSN([CH]Cc3ccccc3)C21 + hydrogen atom, [H]	391
C-H	CC(=O)[C]1CCCCC2CSN(CCc3ccccc3)C12 + hydrogen atom, [H]	380
C-H	CC(=O)C1CCCCC2CSN(C[CH]c3ccccc3)C21 + hydrogen atom, [H]	377
C-C	methyl radical, [CH3] + O=[C]C1CCCCC2CSN(CCc3ccccc3)C12	365
C-C	acetyl radical, C[C]=O + [CH]1CCCCC2CSN(CCc3ccccc3)C12	354
C-C	[CH2]N1SCC2CCCCC(C(C)=O)C21 + benzyl radical, [CH2]c1ccccc1	313
C-N	CC(=O)C1CCCCC2CS[N]C21 + [CH2]Cc1ccccc1	278